# Tautomers, computed (isolated molecules, 298.15 K, ±1.4 to 4 kJ/mol)

tautomer A: tautomer B, ΔH (A to B) (kJ/mol), ΔG (A to B) (kJ/mol)
NC=CC=CC1CC1: N=CCC=CC1CC1, 14, 14
NCCOC(=O)C(O)C=O: NCCOC(=O)C(O)=CO, -6, -5
NCCOC(=O)C(O)C=O: NCCOC(=O)C(=O)CO, 4, 2
NCCOC(=O)C(O)C=O: NCCOC(O)=C(O)C=O, 45, 46
NCCOC(=O)C(O)C=O: NCCOC(O)C(=O)C=O, 80, 79
CC(=O)Nc1cnccc1C(F)(F)F: CC(O)=Nc1cnccc1C(F)(F)F, 31, 33
CC(=O)Nc1cnccc1C(F)(F)F: C=C(O)Nc1cnccc1C(F)(F)F, 88, 90
CP(C)C(Nc1cc(CNc2nnns2)ccn1)c1ccns1: CP(C)C(Nc1cc(CN=c2nn[nH]s2)ccn1)c1ccns1, 86, 82
CP(C)C(Nc1cc(CNc2nnns2)ccn1)c1ccns1: CP(C)C(N=c1cc(CN=c2nn[nH]s2)cc[nH]1)c1ccns1, 115, 118
CP(C)C(Nc1cc(CNc2nnns2)ccn1)c1ccns1: CP(C)C(Nc1cc(CN=c2[nH]nns2)ccn1)c1ccns1, 45, 42
CP(C)C(Nc1cc(CNc2nnns2)ccn1)c1ccns1: CP(C)C(N=c1cc(CN=c2[nH]nns2)cc[nH]1)c1ccns1, 95, 91
CN(C)c1cccc(NC(=O)CC2CC2)c1: CN(C)c1cccc(NC(O)=CC2CC2)c1, 98, 98
CN(C)c1cccc(NC(=O)CC2CC2)c1: CN(C)c1cccc(N=C(O)CC2CC2)c1, 48, 48
NNC(S)C(=O)O: NNC(=S)C(O)O, 18, 13
NNC(S)C(=O)O: NN=C(S)C(O)O, 34, 32
NNC(S)C(=O)O: NNC(S)=C(O)O, 84, 83
O=C(NCc1ccccc1)OCCl: OC(=NCc1ccccc1)OCCl, 86, 87
CC(=O)NCC(=O)CP(=O)(O)O: CC(=O)NCC(O)=CP(=O)(O)O, 36, 32
CC(=O)NCC(=O)CP(=O)(O)O: CC(O)=NCC(O)=CP(=O)(O)O, 87, 90
CC(=O)NCC(=O)CP(=O)(O)O: C=C(O)NC=C(O)CP(=O)(O)O, 153, 154
CC(=O)NCC(=O)CP(=O)(O)O: C=C(O)NCC(=O)CP(=O)(O)O, 123, 129
COOC=CCC(=O)O: COOC=CC=C(O)O, 91, 89
NCC(CC=O)CCO: NCC(C=CO)CCO, 41, 39
NCNC(=O)OC[N+](=O)[O-]: NCN=C(O)OC[N+](=O)[O-], 69, 74
NCNC(=O)OC[N+](=O)[O-]: NCNC(=O)OC=[N+]([O-])O, 75, 72
NCNC(=O)OC[N+](=O)[O-]: NCN=C(O)OC=[N+]([O-])O, 144, 146
O=C(O)CC=Cc1cccc(F)c1: OC(O)=CC=Cc1cccc(F)c1, 80, 79